Vibrations of C[S@](=O)C1C=C1, C4H6OS, computed (isolated molecules, harmonic):

Harmonic vibrations (cm^-1): 57, 177, 214, 261, 295, 399, 428, 594, 697, 770, 825, 844, 939, 947, 968, 1039, 1045, 1108, 1163, 1281, 1329, 1454, 1473, 1687, 3041, 3077, 3146, 3158, 3279, 3322
Zero-point energy: 2.419 eV
Entropy at 298.15 K (vibrations below 60 cm^-1 counted as 60): 345.6 J/(mol K)
Rotational constants (GHz): 5.838, 2.295, 1.817